## Computed isomers (gas phase, 298.15 K)

### C7H12O5S (±0.2 kcal/mol)

isomer: ΔH relative to the lowest isomer listed (kcal/mol)
- COCCC(=O)/C=C(\O)S(C)(=O)=O: 0.0
- COCCC(=O)/C=C(/O)S(C)(=O)=O: 7.4

### C11H13BO2S (±0.2 kcal/mol)

- C=C[C@@H](S/C=C\B(O)O)c1ccccc1: 0.0
- C=C[C@@H](S/C=C/B(O)O)c1ccccc1: 0.5

### C10H16FNO (±0.2 kcal/mol)

- C=C[C@@]1(C(=O)CN)CC[C@H](F)[C@H]1C: 0.0
- C=C[C@@]1(C(=O)CN)CC[C@@H](F)[C@H]1C: 0.2
- C=C[C@@]1(C(=O)CN)CC[C@@H](F)[C@@H]1C: 0.6
- C=C[C@@]1(C(=O)CN)CC[C@H](F)[C@@H]1C: 1.0

### C4H6BrNO2 (±0.18 kcal/mol)

- O=C1N[C@@H](Br)[C@@H]1CO: 0.0
- O=C1N[C@@H](Br)[C@H]1CO: 1.3

### C11H10O3 (±0.2 kcal/mol)

- O=C(O)/C=C/C=C/C=C/c1ccco1: 0.0
- O=C(O)/C=C/C=C\C=C\c1ccco1: 1.6
- O=C(O)/C=C/C=C/C=C\c1ccco1: 1.7
- O=C(O)/C=C/C=C\C=C/c1ccco1: 3.7

### C17H30N4OS2 (±0.3 kcal/mol)

- Cc1snc(S[C@@H]2CC[C@H]3NCCC[C@@H]3C2)c1N(N)[C@@H](C)CCO: 0.0
- Cc1snc(S[C@@H]2CC[C@@H]3NCCC[C@@H]3C2)c1N(N)[C@@H](C)CCO: 0.9
- Cc1snc(S[C@@H]2CC[C@@H]3NCCC[C@H]3C2)c1N(N)[C@H](C)CCO: 5.8

### C11H11ClF3NO2 (±0.8 kcal/mol)

- CN(Cc1ccc(Cl)cc1)C(=O)COC(F)(F)F: 0.0
- CO/C(Cc1ccc(Cl)cc1)=N/COC(F)(F)F: 12.8

### C8H16N2O (±0.2 kcal/mol)

- C1CC[C@@H]2COCN[C@H]2NC1: 0.0
- C1CC[C@@H]2COCN[C@@H]2NC1: 2.5